Computed conformers (isolated molecules, atoms numbered as in the SMILES, hydrogens last, machine-learned potential, ±0.004 eV)

**FCO/C=C\CCl**

{"conformer": "1", "shape": "F1-C2-O3-C4 73°; C2-O3-C4-C5 -176°; C4-C5-C6-Cl7 -112°", "delta_e_ev": 0.000}
{"conformer": "2", "shape": "F1-C2-O3-C4 -72°; C2-O3-C4-C5 175°; C4-C5-C6-Cl7 -113°", "delta_e_ev": 0.012}
{"conformer": "3", "shape": "F1-C2-O3-C4 86°; C2-O3-C4-C5 -15°; C4-C5-C6-Cl7 95°", "delta_e_ev": 0.102}

**FCO/C=C/Cl**

{"conformer": "1", "shape": "F1-C2-O3-C4 74°; C2-O3-C4-C5 -15°", "delta_e_ev": 0.000}
{"conformer": "2", "shape": "F1-C2-O3-C4 -72°; C2-O3-C4-C5 167°", "delta_e_ev": 0.026}
{"conformer": "3", "shape": "F1-C2-O3-C4 71°; C2-O3-C4-C5 167°", "delta_e_ev": 0.031}
{"conformer": "4", "shape": "F1-C2-O3-C4 -180°; C2-O3-C4-C5 0°", "delta_e_ev": 0.119}

**FCO/C=C\Cl**

{"conformer": "1", "shape": "F1-C2-O3-C4 71°; C2-O3-C4-C5 179°", "delta_e_ev": 0.000}
{"conformer": "2", "shape": "F1-C2-O3-C4 -72°; C2-O3-C4-C5 -4°", "delta_e_ev": 0.126}
{"conformer": "3", "shape": "F1-C2-O3-C4 -180°; C2-O3-C4-C5 0°", "delta_e_ev": 0.192}

**FCO/C=C\c1ccc(C(F)(F)F)cc1**

{"conformer": "1", "shape": "F1-C2-O3-C4 73°; C2-O3-C4-C5 179°; C4-C5-C6-C7 4°; C8-C9-C10-F11 -89°", "delta_e_ev": 0.000}
{"conformer": "2", "shape": "F1-C2-O3-C4 73°; C2-O3-C4-C5 -179°; C4-C5-C6-C7 180°; C8-C9-C10-F11 49°", "delta_e_ev": 0.001}
{"conformer": "3", "shape": "F1-C2-O3-C4 -76°; C2-O3-C4-C5 -6°; C4-C5-C6-C7 -99°; C8-C9-C10-F11 -154°", "delta_e_ev": 0.240}
{"conformer": "4", "shape": "F1-C2-O3-C4 -180°; C2-O3-C4-C5 0°; C4-C5-C6-C7 -91°; C8-C9-C10-F11 -89°", "delta_e_ev": 0.328}
{"conformer": "5", "shape": "F1-C2-O3-C4 -179°; C2-O3-C4-C5 -1°; C4-C5-C6-C7 -91°; C8-C9-C10-F11 -151°", "delta_e_ev": 0.329}

**Fc1ccc(/C=C/OCBr)cc1**

{"conformer": "1", "shape": "C4-C5-C6-C7 26°; C6-C7-O8-C9 6°; C7-O8-C9-Br10 -78°", "delta_e_ev": 0.000}
{"conformer": "2", "shape": "C4-C5-C6-C7 -159°; C6-C7-O8-C9 175°; C7-O8-C9-Br10 -72°", "delta_e_ev": 0.028}
{"conformer": "3", "shape": "C4-C5-C6-C7 -161°; C6-C7-O8-C9 -168°; C7-O8-C9-Br10 73°", "delta_e_ev": 0.030}
{"conformer": "4", "shape": "C4-C5-C6-C7 155°; C6-C7-O8-C9 -2°; C7-O8-C9-Br10 -177°", "delta_e_ev": 0.142}

**Fc1ccc(/C=C\OCOC(F)(F)F)cc1**

{"conformer": "1", "shape": "C4-C5-C6-C7 173°; C6-C7-O8-C9 171°; C7-O8-C9-O10 -69°; O8-C9-O10-C11 -79°; C9-O10-C11-F12 64°", "delta_e_ev": 0.000}
{"conformer": "2", "shape": "C4-C5-C6-C7 176°; C6-C7-O8-C9 164°; C7-O8-C9-O10 -70°; O8-C9-O10-C11 -76°; C9-O10-C11-F12 -54°", "delta_e_ev": 0.000}
{"conformer": "3", "shape": "C4-C5-C6-C7 2°; C6-C7-O8-C9 170°; C7-O8-C9-O10 -70°; O8-C9-O10-C11 -82°; C9-O10-C11-F12 -59°", "delta_e_ev": 0.001}
{"conformer": "4", "shape": "C4-C5-C6-C7 -3°; C6-C7-O8-C9 -170°; C7-O8-C9-O10 75°; O8-C9-O10-C11 -136°; C9-O10-C11-F12 -59°", "delta_e_ev": 0.051}
{"conformer": "5", "shape": "C4-C5-C6-C7 5°; C6-C7-O8-C9 177°; C7-O8-C9-O10 -73°; O8-C9-O10-C11 137°; C9-O10-C11-F12 58°", "delta_e_ev": 0.051}